# Geometry and vibrations (computed, isolated molecules, Å, at the energy minimum)

## c1cc2cc3c(cc2s1)CSCC3, C11H10S2

23
C11H10S2
H -3.991 0.317 0.448
H -1.268 2.783 -0.275
C 2.407 -2.158 -0.705
C -2.151 0.101 -0.675
H -2.729 -0.606 1.275
H -2.383 0.948 -1.325
C 0.081 -1.078 -0.769
C 3.635 -1.857 -0.213
H 2.184 -3.069 -1.239
H 4.530 -2.452 -0.277
C 2.010 -0.057 0.276
C -0.676 0.020 -0.412
H 1.698 1.877 1.191
C -0.960 2.258 0.630
S 3.690 -0.331 0.594
C -0.085 1.094 0.293
S -2.454 1.762 1.551
C 1.443 -1.130 -0.435
C -2.921 0.255 0.637
H -0.445 2.969 1.273
C 1.252 1.057 0.644
H -2.490 -0.802 -1.183
H -0.377 -1.902 -1.303

Vibrational wavenumbers, cm⁻¹: 68, 86, 137, 194, 231, 287, 325, 358, 384, 418, 436, 497, 518, 552, 605, 662, 676, 701, 718, 752, 764, 775, 816, 849, 867, 885, 894, 907, 930, 974, 1016, 1042, 1100, 1156, 1158, 1165, 1196, 1219, 1256, 1271, 1278, 1318, 1350, 1352, 1363, 1446, 1474, 1492, 1496, 1499, 1536, 1594, 1660, 3031, 3048, 3058, 3087, 3115, 3116, 3169, 3182, 3216, 3248
Zero-point energy: 472 kJ/mol
Entropy at 298.15 K (vibrations below 60 cm^-1 counted as 60): 424.0 J/(mol K)
Rotational constants (GHz): 1.702, 0.367, 0.316

## c1cc2cc3ccncc3cc2cn1, C12H8N2

22
C12H8N2
C 1.807 -0.084 3.174
N 2.891 0.078 2.347
C -1.048 -0.151 0.811
C 0.239 -0.079 1.346
C 1.163 0.175 -0.901
C -2.625 -0.042 -2.541
H 2.040 -0.146 4.228
H -3.588 -0.089 -3.029
H 0.476 0.303 -3.506
H -0.291 -0.289 3.445
C 2.656 0.156 1.067
C 0.519 -0.163 2.740
C -0.123 0.100 -1.432
C -2.525 -0.132 -1.186
H 3.515 0.283 0.416
C -0.371 0.180 -2.837
N -1.552 0.114 -3.384
C 1.356 0.087 0.476
H -1.898 -0.279 1.470
H 2.014 0.300 -1.560
H -3.411 -0.255 -0.578
C -1.244 -0.065 -0.567

Vibrational wavenumbers, cm⁻¹: 88, 123, 228, 233, 257, 378, 388, 392, 467, 472, 516, 526, 610, 642, 645, 676, 770, 787, 788, 800, 824, 832, 889, 905, 927, 930, 948, 958, 990, 992, 1032, 1045, 1133, 1172, 1213, 1230, 1285, 1287, 1308, 1334, 1348, 1402, 1431, 1438, 1448, 1472, 1506, 1564, 1603, 1606, 1656, 1676, 3144, 3145, 3171, 3177, 3186, 3186, 3203, 3204
Zero-point energy: 446 kJ/mol
Entropy at 298.15 K (vibrations below 60 cm^-1 counted as 60): 391.2 J/(mol K)
Rotational constants (GHz): 2.239, 0.453, 0.377

## c1cc2cc3nncnc3cc2cn1, C10H6N4

20
C10H6N4
C -0.347 -0.865 1.359
H -0.724 -1.338 -2.006
C -1.151 -2.690 2.394
C 1.102 2.334 0.099
H 1.373 2.816 1.032
C -0.448 -0.839 -1.087
C 0.246 0.396 1.363
C 1.018 2.377 -2.187
H 0.507 0.855 2.307
N 1.358 2.982 -1.001
N -0.599 -1.522 2.531
H -1.377 -3.263 3.282
N -1.501 -3.324 1.215
C 0.144 0.422 -1.089
C -0.691 -1.477 0.127
H 1.248 2.949 -3.075
C 0.492 1.038 0.152
N -1.275 -2.726 0.101
H 0.190 0.727 -3.241
C 0.435 1.151 -2.278

Vibrational wavenumbers, cm⁻¹: 91, 116, 231, 243, 249, 380, 388, 405, 469, 489, 512, 556, 620, 625, 650, 693, 780, 782, 811, 815, 823, 898, 911, 930, 952, 964, 967, 992, 1002, 1046, 1142, 1163, 1218, 1241, 1260, 1291, 1312, 1372, 1402, 1414, 1433, 1468, 1485, 1543, 1570, 1601, 1626, 1673, 3150, 3190, 3194, 3198, 3208, 3208
Zero-point energy: 381 kJ/mol
Entropy at 298.15 K (vibrations below 60 cm^-1 counted as 60): 394.5 J/(mol K)
Rotational constants (GHz): 2.254, 0.467, 0.387

## c1cc2cc3nncnc3nc2nn1, C8H4N6

18
C8H4N6
N -0.549 -0.412 2.885
C -0.802 -0.520 -0.767
C -0.242 -0.190 1.570
C -1.093 -0.733 0.572
N 2.258 1.488 -0.214
C 0.331 0.230 -1.067
N -2.213 -1.471 0.897
N -2.475 -1.662 2.136
N 2.621 1.755 -1.417
H -1.447 -0.930 -1.533
H -1.915 -1.326 4.105
C 1.119 0.731 0.009
H 2.299 1.587 -3.452
N 0.845 0.528 1.301
C -1.619 -1.117 3.086
C 0.768 0.546 -2.376
H 0.219 0.201 -3.242
C 1.894 1.296 -2.495

Vibrational wavenumbers, cm⁻¹: 94, 100, 226, 242, 268, 376, 411, 436, 472, 486, 530, 575, 623, 635, 638, 692, 766, 821, 827, 827, 843, 932, 954, 973, 981, 991, 992, 1035, 1111, 1171, 1214, 1252, 1257, 1285, 1367, 1391, 1412, 1448, 1463, 1516, 1561, 1584, 1630, 1649, 3194, 3195, 3208, 3225
Zero-point energy: 316 kJ/mol
Entropy at 298.15 K (vibrations below 60 cm^-1 counted as 60): 392.2 J/(mol K)
Rotational constants (GHz): 2.273, 0.488, 0.402

## c1cc2ccc(C[C@@H]3CCCC[C@@H]4OC[C@@H]34)cc2nn1, C17H20N2O

40
C17H20N2O
C -0.069 -1.775 -0.107
H 4.259 2.011 0.458
C -2.206 -0.740 0.711
H 5.205 -0.068 1.011
C 1.198 0.300 0.619
H -1.112 -1.008 -2.474
H 1.341 -0.059 1.642
C -5.667 1.338 0.161
H -1.961 -0.992 1.735
C -1.381 -1.080 -0.329
C -4.960 1.057 -0.979
H 4.541 -1.689 -0.474
H 2.402 -2.429 -1.072
O 1.315 2.416 0.724
H 2.413 -2.253 0.669
C -1.761 -0.724 -1.655
C 4.121 -0.112 0.911
H -0.025 -2.155 0.917
C 3.570 1.324 0.952
H 1.056 -0.444 -1.361
N -5.276 0.957 1.406
C 3.764 -0.933 -0.341
C 1.139 -0.861 -0.350
H 3.760 -0.661 1.784
H -3.190 0.228 -2.924
H 0.003 -2.639 -0.773
C 0.214 1.481 0.611
C -3.407 -0.026 0.476
H -0.488 1.576 1.436
C 2.428 -1.687 -0.269
H 3.467 1.654 1.986
N -4.169 0.290 1.562
H 2.338 1.455 -0.804
C 2.222 1.381 0.285
C -2.913 -0.036 -1.912
H 3.802 -0.307 -1.236
H -5.310 1.380 -1.950
H -0.309 1.604 -0.342
H -6.595 1.889 0.137
C -3.764 0.338 -0.841

Vibrational wavenumbers, cm⁻¹: 29, 32, 45, 106, 124, 132, 178, 183, 189, 252, 263, 275, 300, 343, 370, 388, 404, 419, 475, 477, 491, 503, 518, 526, 586, 651, 671, 690, 740, 769, 798, 806, 815, 818, 846, 870, 897, 909, 921, 928, 941, 966, 980, 983, 984, 991, 996, 1029, 1046, 1054, 1062, 1089, 1100, 1115, 1123, 1144, 1161, 1168, 1170, 1189, 1196, 1209, 1217, 1236, 1259, 1272, 1279, 1283, 1293, 1298, 1308, 1317, 1329, 1346, 1363, 1371, 1378, 1387, 1393, 1415, 1433, 1435, 1444, 1472, 1483, 1491, 1496, 1500, 1511, 1521, 1533, 1588, 1627, 1676, 2981, 2995, 3005, 3020, 3024, 3028, 3032, 3041, 3045, 3057, 3072, 3075, 3080, 3098, 3115, 3170, 3188, 3189, 3191, 3211
Zero-point energy: 897 kJ/mol
Entropy at 298.15 K (vibrations below 60 cm^-1 counted as 60): 533.2 J/(mol K)
Rotational constants (GHz): 0.825, 0.177, 0.164

## c1cc2ccc(C[C@@H]3CCCC[C@@H]4OC[C@H]34)cc2nn1, C17H20N2O

40
C17H20N2O
H 0.034 6.062 -3.423
H 1.115 -1.484 -1.766
C 1.032 -2.450 3.239
C 0.486 -1.043 3.443
C -0.077 0.282 -1.746
H -1.958 4.555 -3.282
C -0.747 2.880 -2.619
H 1.272 -0.298 3.280
C 0.907 1.227 -1.891
H -1.139 0.256 2.992
C 0.248 -1.093 -1.231
C -1.419 0.636 -2.054
H -2.829 -0.902 0.908
H -2.780 2.147 -2.710
H 1.406 -0.467 0.454
C 0.122 5.031 -3.114
C 0.974 -2.552 0.669
H 1.568 -2.955 -0.155
H -2.191 -0.116 -1.946
C -0.638 -0.567 1.045
N 1.392 4.644 -2.817
H -0.827 0.445 0.690
H 0.093 -3.196 0.750
H 0.174 -0.937 4.485
H 1.694 -2.677 4.077
H 0.202 -3.156 3.292
H -1.893 -2.370 0.530
O -1.720 -1.686 2.512
C 0.591 2.537 -2.324
C 0.553 -1.133 0.279
H 1.945 1.006 -1.677
H -0.584 -1.771 -1.442
C -1.754 1.894 -2.479
C -0.699 -0.660 2.584
H 2.634 -1.954 1.893
N 1.624 3.424 -2.432
C -0.966 4.203 -3.034
C -1.900 -1.441 1.103
H 2.249 -3.659 1.973
C 1.802 -2.663 1.945

Vibrational wavenumbers, cm⁻¹: 22, 29, 42, 83, 96, 123, 176, 181, 222, 239, 275, 289, 298, 332, 363, 397, 415, 424, 475, 487, 498, 522, 536, 573, 603, 650, 682, 721, 748, 771, 797, 806, 815, 834, 845, 856, 870, 897, 914, 927, 942, 955, 969, 982, 983, 991, 998, 1018, 1042, 1044, 1050, 1064, 1101, 1110, 1125, 1143, 1163, 1168, 1174, 1186, 1201, 1210, 1211, 1243, 1265, 1278, 1284, 1292, 1294, 1301, 1311, 1321, 1348, 1361, 1377, 1389, 1390, 1400, 1411, 1419, 1424, 1428, 1433, 1470, 1474, 1484, 1492, 1495, 1500, 1531, 1536, 1583, 1627, 1673, 3000, 3002, 3012, 3021, 3022, 3027, 3032, 3037, 3062, 3064, 3067, 3073, 3080, 3085, 3086, 3169, 3185, 3187, 3189, 3213
Zero-point energy: 898 kJ/mol
Entropy at 298.15 K (vibrations below 60 cm^-1 counted as 60): 536.0 J/(mol K)
Rotational constants (GHz): 0.785, 0.166, 0.159